**Geometry, computed (isolated molecules, Å, at the energy minimum)**

18
C7H9NO
H 1.3055 -1.7716 -1.3560
C 0.5022 0.0965 -0.7465
C 2.5243 -1.5320 1.6150
H -2.1196 1.1452 -0.7549
H 0.1042 0.5331 1.2917
H -0.0553 -1.8890 -0.2388
H 0.0764 1.9399 0.2146
C 0.8615 -1.3373 -0.4621
H 0.6653 2.0226 -2.9984
O 0.3564 1.8403 -2.1087
C -2.4723 0.1262 1.0441
N 0.7831 0.5128 -1.9202
C 1.7772 -1.4588 0.6726
C -1.6935 0.7406 0.1554
H -2.0630 -0.2862 1.9573
H 3.1906 -1.6032 2.4381
H -3.5362 0.0276 0.8852
C -0.2069 0.8933 0.3116

Structure: C#CC/C(CC=C)=N/O

17
C4H8BNO3
H 0.6318 2.2710 -2.3447
H -0.7104 1.7101 3.0526
C 0.2166 0.0738 0.7227
H 1.5905 1.2663 -0.3818
B -0.4560 -1.3473 0.9459
H -1.4602 -0.8682 2.5035
C 1.0894 0.3051 -0.4883
C 0.1585 1.3243 -2.5701
H -0.4249 1.2618 -3.4771
O -1.3245 -1.6370 1.9397
C 0.2925 0.2754 -1.7608
H 1.8458 -0.4823 -0.5199
H -0.5294 -3.1471 0.2469
O -0.0996 -2.3106 0.0533
H -0.1929 -0.6620 -2.0041
N 0.1044 1.1011 1.4824
O -0.7316 0.8654 2.5999

Structure: C=CC/C(=N/O)B(O)O

17
C4H8BNO3
H -0.1484 2.4435 1.9428
H -1.8205 2.6537 -0.9523
C -0.1210 -1.6894 -0.4107
H 0.1876 -2.2320 0.4746
O 2.0036 -0.4854 1.5644
O -0.7128 2.6694 1.1973
H 1.7332 -0.7087 -0.8182
B -0.5304 1.7800 0.1888
H 0.3368 -0.0542 -1.6975
O -1.2247 1.9017 -0.9714
C 0.4904 0.5883 0.3203
H -1.7193 -2.9912 -0.8382
H -1.4969 -1.5696 -2.0006
C 0.6744 -0.4586 -0.7453
H 2.4017 -0.3299 2.4239
C -1.1679 -2.1059 -1.1202
N 1.1143 0.5883 1.4425

Structure: C=CC/C(=N\O)B(O)O

20
C7H11NO
H -2.7625 -0.0503 0.5486
H -0.5046 2.7074 -0.3123
C 1.1133 -0.9458 -0.3273
H 2.0974 0.2259 1.2598
H 0.5035 -1.8506 -0.3647
C -1.1788 1.9193 -0.0174
H 0.6831 1.9886 -3.2963
H 1.9908 -1.1068 -0.9535
O 0.1736 1.7960 -2.5062
H 1.5599 -1.2434 3.1211
C 0.3523 0.2137 -0.9213
C -0.9113 0.6354 -0.2703
H -1.3926 -1.1079 0.8966
H 0.6601 -2.3828 1.9778
C 1.5247 -0.6793 1.0908
C -1.8457 -0.4679 0.1390
C 1.2319 -1.4741 2.1182
H -2.1029 -1.0966 -0.7145
N 0.8978 0.7240 -1.9644
H -2.0899 2.1952 0.4963

Structure: C=CC/C(=N/O)C(=C)C